## Geometry (computed, isolated molecules, Å, at the energy minimum)

15
C4H6N2O2S
H 1.92 -0.04 -0.02
N 1.49 0.51 -3.62
H 0.17 2.04 -1.19
H -2.39 0.11 2.10
C 1.12 1.52 -1.22
O -1.18 0.38 -0.14
C -1.08 -1.72 1.46
N 1.09 0.51 -0.20
C 1.31 0.96 -2.57
H 1.91 2.23 -1.02
O 0.12 -1.12 0.94
S -1.79 -0.83 2.85
H -1.81 -1.82 0.66
C -0.10 -0.05 0.17
H -0.77 -2.69 1.83

Structure: N#CCNC(=O)OCS

18
C5H7N3O3
H -1.63 -2.16 1.43
H -0.15 3.79 0.09
C -1.07 -1.69 0.64
O 0.59 -3.28 1.33
H -0.65 2.78 -1.29
H 1.93 -2.46 -0.64
C -0.03 2.83 -0.41
H -1.62 -1.76 -0.30
N 2.49 2.54 -1.09
N 1.01 -2.07 -0.55
H 0.72 -1.32 -1.16
O -0.53 0.39 -1.19
O -0.42 1.85 0.54
C 1.38 2.66 -0.80
N -0.90 -0.28 0.96
C -0.61 0.61 0.00
C 0.26 -2.43 0.52
H -0.79 0.00 1.92

Structure: N#CCOC(=O)NCC(N)=O

19
C5H9N3O2
C -3.43 -1.82 0.18
H 2.76 0.97 0.47
C -0.83 -0.32 0.66
H -2.47 -1.58 2.03
N -4.32 -1.65 -0.53
H 2.17 1.17 -2.38
C 0.74 1.40 -0.06
H 0.18 1.92 -0.85
C -2.29 -2.08 1.08
N 0.31 0.02 0.04
H 0.75 -0.64 -0.57
O -1.07 -1.66 0.51
C 2.22 1.44 -0.35
H -2.20 -3.15 1.24
H 0.51 1.90 0.88
H 2.54 2.48 -0.41
O -1.55 0.42 1.29
N 2.49 0.67 -1.56
H 3.49 0.52 -1.68

Structure: N#CCOC(=O)NCCN

18
C5H8N2O3
O 1.16 1.22 0.19
H 0.37 -2.25 2.50
C 0.57 0.51 -0.59
H 1.36 -2.54 0.25
H -0.18 -1.27 -1.14
H -0.46 2.66 -2.73
H -0.40 -0.74 1.95
N -2.06 3.32 -0.09
C 1.02 -1.56 0.58
H -1.85 -2.47 1.62
O -0.14 0.99 -1.66
H 0.76 2.85 -1.44
H 1.87 -1.01 0.98
N 0.53 -0.84 -0.58
C -1.23 2.92 -0.79
C -0.20 2.41 -1.70
C -0.05 -1.72 1.63
O -1.09 -2.48 1.04

Structure: N#CCOC(=O)NCCO

14
C4H5ClN2O2
H 0.55 2.30 1.23
H 0.24 -0.84 -2.29
Cl -1.66 3.01 0.88
H -0.59 -2.37 -1.88
H -1.31 0.04 1.50
N 2.41 -2.74 -0.98
O -0.49 -1.05 -0.36
N -0.55 0.58 1.15
O 0.79 0.79 -0.69
C -0.40 1.92 1.57
H -0.50 2.00 2.64
C 1.40 -2.23 -1.22
C -0.00 0.18 -0.03
C 0.10 -1.61 -1.53

Structure: N#CCOC(=O)NCCl

16
C4H5N3O4
N 1.72 -2.45 2.96
N -0.75 2.14 -1.65
H 0.07 -0.61 -1.76
C 0.58 1.40 -1.51
O 0.27 0.61 1.11
C 0.14 -0.18 0.22
H 1.04 1.47 -2.49
O -0.66 3.31 -1.96
N 0.42 0.06 -1.10
O -0.26 -1.47 0.37
C 0.74 -2.17 2.41
H 1.13 1.97 -0.77
C -0.51 -1.84 1.72
H -1.01 -1.03 2.25
H -1.14 -2.72 1.67
O -1.78 1.52 -1.46

Structure: N#CCOC(=O)NC[N+](=O)[O-]